Molecules relaxed and distorted: calculated positions (Å); atoms in the order of the SMILES, hydrogens last

CC(=O)CC(F)F

0.166 eV higher:
atom x y z
C1 0.969 0.130 1.734
C2 0.662 0.431 0.295
O3 1.448 0.988 -0.437
C4 -0.711 0.019 -0.203
C5 -0.708 -0.278 -1.678
F6 -1.987 -0.450 -2.110
F7 -0.052 -1.448 -1.899
H8 1.051 -0.951 1.858
H9 0.151 0.466 2.373
H10 1.899 0.605 2.026
H11 -1.086 -0.851 0.333
H12 -1.397 0.847 -0.012
H13 -0.189 0.570 -2.341

Relaxed:
atom x y z
C1 0.969 0.130 1.734
C2 0.662 0.431 0.295
O3 1.448 0.988 -0.437
C4 -0.711 0.019 -0.203
C5 -0.708 -0.278 -1.678
F6 -1.987 -0.450 -2.110
F7 -0.052 -1.448 -1.899
H8 1.051 -0.951 1.858
H9 0.151 0.466 2.373
H10 1.899 0.605 2.026
H11 -1.086 -0.851 0.333
H12 -1.397 0.847 -0.012
H13 -0.236 0.493 -2.280

C/C(C#N)=C\CCl

0.345 eV higher:
atom x y z
C1 0.356 -1.097 1.086
C2 -0.299 0.193 0.667
C3 -1.020 0.882 1.714
N4 -1.626 1.350 2.493
C5 -0.249 0.779 -0.513
C6 0.486 0.291 -1.694
Cl7 -0.645 -0.365 -2.915
H8 1.097 -0.933 1.881
H9 0.862 -1.552 0.253
H10 -0.401 -1.766 1.489
H11 -0.805 1.709 -0.660
H12 1.202 -0.520 -1.479
H13 1.043 1.086 -2.216

Relaxed:
atom x y z
C1 0.366 -1.094 1.067
C2 -0.289 0.196 0.667
C3 -1.056 0.838 1.701
N4 -1.659 1.327 2.560
C5 -0.241 0.793 -0.533
C6 0.505 0.286 -1.714
Cl7 -0.646 -0.355 -2.932
H8 1.094 -0.920 1.859
H9 0.866 -1.571 0.230
H10 -0.383 -1.781 1.458
H11 -0.796 1.711 -0.678
H12 1.191 -0.518 -1.477
H13 1.047 1.087 -2.206

C[S@](=O)CC(=S)OCOc1ccccc1

1.808 eV higher:
atom x y z
C1 0.319 -4.097 -1.218
S2 1.461 -2.806 -0.676
O3 0.675 -2.152 0.496
C4 1.399 -1.774 -2.109
C5 0.061 -1.021 -2.167
S6 -1.248 -1.527 -2.973
O7 0.151 0.130 -1.474
C8 -0.984 0.944 -1.301
O9 -0.578 2.066 -0.829
C10 -0.515 2.171 0.636
C11 -0.259 1.000 1.338
C12 0.025 1.122 2.659
C13 -0.055 2.362 3.400
C14 -0.305 3.533 2.525
C15 -0.436 3.405 1.209
H16 -0.658 -3.606 -1.457
H17 0.715 -4.558 -2.013
H18 0.266 -4.836 -0.444
H19 2.241 -1.031 -1.988
H20 1.619 -2.386 -2.998
H21 -1.716 0.316 -0.777
H22 -1.383 1.203 -2.358
H23 -0.176 0.028 0.878
H24 0.249 0.260 3.387
H25 0.029 2.467 4.456
H26 -0.333 4.420 3.005
H27 -0.642 4.281 0.677

Relaxed:
atom x y z
C1 0.316 -4.087 -1.181
S2 1.419 -2.796 -0.610
O3 0.703 -2.075 0.466
C4 1.378 -1.729 -2.113
C5 0.094 -0.973 -2.196
S6 -1.242 -1.506 -2.972
O7 0.199 0.157 -1.516
C8 -0.993 0.956 -1.352
O9 -0.632 2.138 -0.758
C10 -0.434 2.134 0.610
C11 -0.203 0.983 1.352
C12 -0.015 1.105 2.728
C13 -0.048 2.346 3.349
C14 -0.270 3.488 2.584
C15 -0.464 3.386 1.215
H16 -0.647 -3.661 -1.450
H17 0.770 -4.596 -2.031
H18 0.216 -4.772 -0.342
H19 2.214 -1.043 -1.987
H20 1.527 -2.374 -2.976
H21 -1.700 0.375 -0.758
H22 -1.395 1.181 -2.336
H23 -0.126 0.009 0.892
H24 0.171 0.211 3.306
H25 0.103 2.426 4.416
H26 -0.296 4.462 3.054
H27 -0.644 4.258 0.603

CC(=O)OCCc1ccccc1

11.064 eV higher:
atom x y z
C1 -2.416 -1.897 -3.415
C2 -1.338 -1.456 -2.376
O3 -0.389 -1.602 -2.651
O4 -1.885 -1.145 -1.104
C5 -0.927 -0.818 -0.205
C6 -0.321 0.569 -0.488
C7 0.695 0.786 0.738
C8 2.077 0.416 0.635
C9 2.738 0.670 1.776
C10 2.454 1.311 3.023
C11 1.005 1.766 3.184
C12 0.173 1.422 1.834
H13 -3.097 -2.635 -2.982
H14 -2.083 -2.129 -4.423
H15 -2.998 -0.674 -3.712
H16 -1.460 -0.980 0.586
H17 -0.184 -1.493 -0.315
H18 0.119 0.848 -1.231
H19 -1.224 1.303 -0.247
H20 2.411 -0.134 -0.299
H21 3.951 0.302 1.754
H22 2.898 1.528 3.771
H23 0.809 2.138 3.976
H24 -1.019 1.912 1.990

Relaxed:
atom x y z
C1 -2.427 -1.772 -3.411
C2 -1.352 -1.533 -2.393
O3 -0.171 -1.673 -2.579
O4 -1.882 -1.129 -1.223
C5 -0.935 -0.837 -0.183
C6 -0.354 0.560 -0.342
C7 0.598 0.858 0.781
C8 1.928 0.442 0.708
C9 2.804 0.676 1.761
C10 2.359 1.328 2.907
C11 1.036 1.746 2.992
C12 0.163 1.509 1.935
H13 -3.141 -2.499 -3.031
H14 -1.978 -2.129 -4.330
H15 -2.964 -0.844 -3.593
H16 -1.499 -0.916 0.743
H17 -0.144 -1.584 -0.194
H18 0.162 0.616 -1.300
H19 -1.170 1.283 -0.352
H20 2.276 -0.063 -0.185
H21 3.833 0.352 1.687
H22 3.040 1.512 3.726
H23 0.684 2.258 3.875
H24 -0.866 1.841 2.001

CC[C@H]1CC[C@@H](c2ccccc2)C1=O

Relaxed:
atom x y z
C1 -3.622 0.244 1.352
C2 -2.161 -0.139 1.540
C3 -1.620 -0.957 0.377
C4 -1.574 -0.261 -0.984
C5 -0.457 -0.996 -1.738
C6 0.627 -1.244 -0.689
C7 1.633 -0.125 -0.493
C8 1.516 1.116 -1.114
C9 2.461 2.115 -0.891
C10 3.533 1.887 -0.040
C11 3.656 0.651 0.590
C12 2.714 -0.344 0.367
C13 -0.184 -1.415 0.607
O14 0.251 -1.846 1.646
H15 -4.245 -0.645 1.242
H16 -3.992 0.808 2.207
H17 -3.759 0.859 0.463
H18 -1.550 0.762 1.646
H19 -2.031 -0.714 2.457
H20 -2.208 -1.880 0.286
H21 -1.311 0.790 -0.841
H22 -2.524 -0.296 -1.512
H23 -0.837 -1.958 -2.087
H24 -0.094 -0.456 -2.611
H25 1.178 -2.168 -0.864
H26 0.692 1.318 -1.784
H27 2.354 3.071 -1.385
H28 4.267 2.661 0.132
H29 4.486 0.462 1.254
H30 2.803 -1.298 0.867

1.895 eV higher:
atom x y z
C1 -3.573 0.243 1.295
C2 -2.167 -0.146 1.543
C3 -1.572 -0.921 0.446
C4 -1.539 -0.294 -0.994
C5 -0.431 -0.996 -1.768
C6 0.612 -1.250 -0.739
C7 1.614 -0.067 -0.474
C8 1.551 1.080 -1.156
C9 2.441 2.071 -0.941
C10 3.553 1.940 -0.066
C11 3.631 0.656 0.604
C12 2.703 -0.320 0.334
C13 -0.132 -1.370 0.606
O14 0.187 -1.800 1.621
H15 -4.290 -0.616 1.269
H16 -3.966 0.841 2.207
H17 -3.739 0.941 0.460
H18 -1.517 0.766 1.677
H19 -2.032 -0.727 2.519
H20 -2.245 -1.823 0.278
H21 -1.332 0.821 -0.853
H22 -2.488 -0.319 -1.483
H23 -0.820 -1.848 -2.053
H24 -0.089 -0.426 -2.559
H25 1.202 -2.203 -0.810
H26 0.734 1.322 -1.775
H27 2.401 3.059 -1.256
H28 4.329 2.598 0.107
H29 4.503 0.431 1.212
H30 2.822 -1.293 0.933

C#CCCOC(=S)CN(C)C

1.558 eV higher:
atom x y z
C1 2.133 0.990 2.544
C2 1.002 1.323 2.518
C3 -0.408 1.658 2.598
C4 -1.057 1.614 1.243
O5 -1.027 0.323 0.649
C6 -1.410 0.059 -0.544
S7 -2.080 1.144 -1.500
C8 -1.190 -1.398 -0.850
N9 0.194 -1.613 -1.505
C10 1.234 -1.315 -0.527
C11 0.496 -0.946 -2.719
H12 3.214 0.787 2.458
H13 -0.974 0.924 3.187
H14 -0.577 2.616 2.952
H15 -0.545 2.253 0.488
H16 -2.053 1.979 1.240
H17 -1.842 -1.730 -1.706
H18 -1.226 -1.993 0.029
H19 2.202 -1.763 -0.955
H20 1.402 -0.344 -0.380
H21 1.111 -1.828 0.342
H22 -0.447 -1.231 -3.416
H23 0.519 0.075 -2.721
H24 1.314 -1.330 -3.189

Relaxed:
atom x y z
C1 2.174 1.004 2.497
C2 1.003 1.280 2.531
C3 -0.419 1.619 2.548
C4 -1.035 1.624 1.163
O5 -0.966 0.282 0.672
C6 -1.422 0.036 -0.556
S7 -2.108 1.136 -1.546
C8 -1.146 -1.406 -0.936
N9 0.184 -1.632 -1.479
C10 1.259 -1.365 -0.541
C11 0.413 -0.977 -2.755
H12 3.206 0.757 2.472
H13 -0.958 0.915 3.182
H14 -0.551 2.612 2.980
H15 -0.496 2.280 0.480
H16 -2.078 1.939 1.193
H17 -1.878 -1.706 -1.682
H18 -1.257 -2.023 -0.044
H19 2.187 -1.752 -0.960
H20 1.398 -0.297 -0.324
H21 1.059 -1.875 0.400
H22 -0.397 -1.217 -3.441
H23 0.481 0.116 -2.678
H24 1.348 -1.350 -3.172